Conformers, calculated (isolated molecules, atoms numbered as in the SMILES, hydrogens last, ±0.1 kcal/mol):

N#Cc1ncccc1/C(O)=C(\O)[C@H]1CC[C@H]2CSC[C@H]2C1:

conformer	shape	relative energy (kcal/mol)
1	C7-C8-C9-O10 -131°; C8-C9-O10-H25 -65°; C9-C11-O12-H26 161°; C9-C11-C13-C14 106°; C11 on C13 equatorial; C17 on C16 axial; C19 on C20 equatorial; hydrogen bond O10-H···N1 2.30 Å	0.00
2	C7-C8-C9-O10 -124°; C8-C9-O10-H25 -76°; C9-C11-O12-H26 10°; C9-C11-C13-C14 118°; C11 on C13 equatorial; C17 on C16 axial; C19 on C20 equatorial	0.07
3	C7-C8-C9-O10 -124°; C8-C9-O10-H25 -71°; C9-C11-O12-H26 10°; C9-C11-C13-C14 -65°; C11 on C13 equatorial; C17 on C16 axial; C19 on C20 equatorial	1.73
4	C7-C8-C9-O10 -47°; C8-C9-O10-H25 -57°; C9-C11-O12-H26 -2°; C9-C11-C13-C14 -58°; C11 on C13 equatorial; C17 on C16 axial; C19 on C20 equatorial	2.51

N#Cc1ncccc1/C(O)=C(\O)[C@H]1CC[C@@H]2CSC[C@H]2C1:

conformer	shape	relative energy (kcal/mol)
1	C7-C8-C9-O10 41°; C8-C9-O10-H25 45°; C9-C11-O12-H26 -125°; C9-C11-C13-C14 126°; C11 on C13 equatorial; C17 on C16 equatorial; C19 on C20 equatorial	0.00
2	C7-C8-C9-O10 -41°; C8-C9-O10-H25 -46°; C9-C11-O12-H26 128°; C9-C11-C13-C14 105°; C11 on C13 equatorial; C17 on C16 equatorial; C19 on C20 equatorial	0.04
3	C7-C8-C9-O10 -42°; C8-C9-O10-H25 169°; C9-C11-O12-H26 108°; C9-C11-C13-C14 104°; C11 on C13 equatorial; C17 on C16 equatorial; C19 on C20 equatorial	0.38
4	C7-C8-C9-O10 -42°; C8-C9-O10-H25 -45°; C9-C11-O12-H26 136°; C9-C11-C13-C14 -57°; C11 on C13 equatorial; C17 on C16 equatorial; C19 on C20 equatorial	1.96
5	C7-C8-C9-O10 -129°; C8-C9-O10-H25 46°; C9-C11-O12-H26 10°; C9-C11-C13-C14 129°; C11 on C13 equatorial; C17 on C16 equatorial; C19 on C20 equatorial	2.22

CC(=O)O/C(O)=C/C(=O)CCCO:

conformer	shape	relative energy (kcal/mol)
1	C1-C2-O4-C5 179°; C2-O4-C5-O6 177°; O4-C5-O6-H17 180°; C5-C7-C8-O9 0°; C7-C8-C10-C11 92°; hydrogen bond O6-H···O9 1.55 Å; hydrogen bond O13-H···O9 2.12 Å	0.00
2	C1-C2-O4-C5 -177°; C2-O4-C5-O6 -131°; O4-C5-O6-H17 -179°; C5-C7-C8-O9 -9°; C7-C8-C10-C11 -96°; hydrogen bond O6-H···O9 1.59 Å; hydrogen bond O13-H···O3 2.21 Å	0.25
3	C1-C2-O4-C5 177°; C2-O4-C5-O6 170°; O4-C5-O6-H17 179°; C5-C7-C8-O9 0°; C7-C8-C10-C11 -169°; hydrogen bond O6-H···O9 1.56 Å	1.28
4	C1-C2-O4-C5 -179°; C2-O4-C5-O6 -173°; O4-C5-O6-H17 -179°; C5-C7-C8-O9 0°; C7-C8-C10-C11 168°; hydrogen bond O6-H···O9 1.56 Å	1.61
5	C1-C2-O4-C5 176°; C2-O4-C5-O6 164°; O4-C5-O6-H17 178°; C5-C7-C8-O9 0°; C7-C8-C10-C11 176°; hydrogen bond O6-H···O9 1.57 Å	1.90

CC(=O)O/C(O)=C\C(=O)CCCO:

conformer	shape	relative energy (kcal/mol)
1	C1-C2-O4-C5 179°; C2-O4-C5-O6 15°; O4-C5-O6-H17 -14°; C5-C7-C8-O9 -1°; C7-C8-C10-C11 -91°; hydrogen bond O6-H···O3 1.71 Å; hydrogen bond O13-H···O9 2.07 Å	0.00
2	C1-C2-O4-C5 161°; C2-O4-C5-O6 126°; O4-C5-O6-H17 -7°; C5-C7-C8-O9 -13°; C7-C8-C10-C11 -144°; hydrogen bond O13-H···O3 2.16 Å	0.46
3	C1-C2-O4-C5 -179°; C2-O4-C5-O6 -24°; O4-C5-O6-H17 25°; C5-C7-C8-O9 -175°; C7-C8-C10-C11 172°; hydrogen bond O6-H···O3 1.75 Å; hydrogen bond O13-H···O9 1.85 Å	1.41
4	C1-C2-O4-C5 -180°; C2-O4-C5-O6 -4°; O4-C5-O6-H17 4°; C5-C7-C8-O9 175°; C7-C8-C10-C11 -173°; hydrogen bond O6-H···O3 1.71 Å; hydrogen bond O13-H···O9 1.85 Å	1.49
5	C1-C2-O4-C5 180°; C2-O4-C5-O6 0°; O4-C5-O6-H17 0°; C5-C7-C8-O9 -2°; C7-C8-C10-C11 180°; hydrogen bond O6-H···O3 1.70 Å	2.01